Proton affinities of COc1ccc2ccc([N+](=O)[O-])cc2n1, computed (gas phase, 298.15 K, ±0.6 kcal/mol)

ion formed	atom	proton affinity (kcal/mol)
COc1ccc2ccc([N+](=O)[O-])cc2[nH+]1	N	217.6
C[OH+]c1ccc2ccc([N+](=O)[O-])cc2n1	O	179.9